A relaxed molecule, computed positions (Å). Atoms in the order of the SMILES, hydrogens last

{"atoms": ["C", "N", "C", "C", "C", "C", "C", "C", "C", "F", "F", "C", "H", "H", "H", "H", "H", "H", "H", "H", "H", "H", "H"],
 "positions": [[-0.777, -2.041, -1.958], [-0.5, -1.631, -0.598], [0.28, -2.561, 0.193], [-0.327, -0.276, -0.358], [-0.777, 0.69, -1.274], [-0.649, 2.044, -0.999], [-0.06, 2.487, 0.178], [0.401, 1.538, 1.083], [1.11, 1.98, 2.33], [0.939, 1.077, 3.332], [0.615, 3.167, 2.769], [0.284, 0.179, 0.822], [-1.726, -1.631, -2.299], [-0.858, -3.124, -1.986], [0.005, -1.73, -2.661], [1.36, -2.417, 0.072], [0.036, -2.464, 1.249], [0.027, -3.572, -0.111], [-1.238, 0.392, -2.202], [-1.014, 2.762, -1.72], [0.031, 3.541, 0.393], [2.184, 2.109, 2.192], [0.656, -0.519, 1.554]]}

Bonds of each atom but hydrogen, with their lengths:
C1: N2 1.447, H13 1.089, H14 1.086, H15 1.097
N2: C1 1.447, C3 1.449, C4 1.387
C3: N2 1.449, H16 1.096, H17 1.088, H18 1.086
C4: N2 1.387, C5 1.405, C12 1.405
C5: C4 1.405, C6 1.388, H19 1.078
C6: C5 1.388, C7 1.389, H20 1.081
C7: C6 1.389, C8 1.390, H21 1.080
C8: C7 1.390, C9 1.501, C12 1.389
C9: C8 1.501, F10 1.360, F11 1.359, H22 1.090
F10: C9 1.360
F11: C9 1.359
C12: C4 1.405, C8 1.389, H23 1.078

Aromatic bonds: C4:C5, C4:C12, C5:C6, C6:C7, C7:C8, C8:C12

SMILES: CN(C)c1cccc(C(F)F)c1